Reaction energies, computed (isolated molecules, 298.15 K, from a machine-learned potential, ±0.03 eV)

{"reaction": "CC(=O)CC(C)(C)O + O -> CC(C)(O)CC(C)(O)O", "type": "hydration of the carbonyl group", "reaction_enthalpy_ev": -0.177}
{"reaction": "CC(=O)CC(C)(C)O + C#N -> CC(C)(O)CC(C)(O)C#N", "type": "addition of hydrogen cyanide to the carbonyl group", "reaction_enthalpy_ev": -0.345}
{"reaction": "CC(=O)CC(C)(C)O -> CC(=O)C=C(C)C + O", "type": "loss of water", "reaction_enthalpy_ev": 0.551}
{"reaction": "CC(=O)CC(C)(C)O -> C=C(C)CC(C)=O + O", "type": "loss of water", "reaction_enthalpy_ev": 0.666}
{"reaction": "CC(=O)NC(C)(C)C + O -> CC(=O)O + CC(C)(C)N", "type": "hydrolysis of the C(=O)-N bond", "reaction_enthalpy_ev": 0.177}
{"reaction": "CC(=O)NC(C)(C)C + ClCl -> CC(=O)NC(C)(C)CCl + Cl", "type": "chlorination of a saturated carbon", "reaction_enthalpy_ev": -1.271}
{"reaction": "CC(=O)NC(C)(C)C + C -> CC + CC(C)(C)NC=O", "type": "exchange of groups with methane", "reaction_enthalpy_ev": 0.367}
{"reaction": "CC(=O)NC(C)(C)C + ClCl -> CC(C)(C)NC(=O)CCl + Cl", "type": "chlorination of a saturated carbon", "reaction_enthalpy_ev": -1.196}
{"reaction": "CC(=O)NC(C)(C)CF + C -> CC + CC(C)(CF)NC=O", "type": "exchange of groups with methane", "reaction_enthalpy_ev": 0.380}
{"reaction": "CC(=O)NC(C)(C)CF + ClCl -> CC(C)(CF)NC(=O)CCl + Cl", "type": "chlorination of a saturated carbon", "reaction_enthalpy_ev": -1.174}
{"reaction": "CC(=O)NC(C)(C)CF + ClCl -> CC(=O)NC(C)(C)C(F)Cl + Cl", "type": "chlorination of a saturated carbon", "reaction_enthalpy_ev": -1.347}
{"reaction": "CC(=O)NC(C)(C)CF + C -> CC + CC(=O)NC(C)CF", "type": "exchange of groups with methane", "reaction_enthalpy_ev": 0.204}
{"reaction": "CC(=O)NC(C)(C)CS + O -> CC(=O)O + CC(C)(N)CS", "type": "hydrolysis of the C(=O)-N bond", "reaction_enthalpy_ev": 0.197}
{"reaction": "CC(=O)NC(C)(C)CS + ClCl -> CC(=O)NC(C)(C)C(S)Cl + Cl", "type": "chlorination of a saturated carbon", "reaction_enthalpy_ev": -1.166}
{"reaction": "CC(=O)NC(C)(C)CS + C -> CC(=O)NC(C)(C)C + CS", "type": "exchange of groups with methane", "reaction_enthalpy_ev": 0.207}
{"reaction": "CC(=O)NC(C)(C)CS + ClCl -> CC(C)(CS)NC(=O)CCl + Cl", "type": "chlorination of a saturated carbon", "reaction_enthalpy_ev": -1.175}
{"reaction": "CC(=O)NCC(C)(C)F + ClCl -> CC(=O)NC(Cl)C(C)(C)F + Cl", "type": "chlorination of a saturated carbon", "reaction_enthalpy_ev": -1.248}
{"reaction": "CC(=O)NCC(C)(C)F + C -> CC(C)F + CCNC(C)=O", "type": "exchange of groups with methane", "reaction_enthalpy_ev": 0.367}
{"reaction": "CC(=O)NCC(C)(C)F + ClCl -> CC(C)(F)CNC(=O)CCl + Cl", "type": "chlorination of a saturated carbon", "reaction_enthalpy_ev": -1.162}
{"reaction": "CC(=O)NCC(C)(C)F + O -> CC(=O)O + CC(C)(F)CN", "type": "hydrolysis of the C(=O)-N bond", "reaction_enthalpy_ev": 0.292}
{"reaction": "CC(=O)NCC(C)(C)N + O -> CC(=O)O + CC(C)(N)CN", "type": "hydrolysis of the C(=O)-N bond", "reaction_enthalpy_ev": 0.310}
{"reaction": "CC(=O)NCC(C)(C)N + ClCl -> CC(=O)NCC(C)(N)CCl + Cl", "type": "chlorination of a saturated carbon", "reaction_enthalpy_ev": -1.243}
{"reaction": "CC(=O)NCC(C)(C)N + ClCl -> CC(=O)NC(Cl)C(C)(C)N + Cl", "type": "chlorination of a saturated carbon", "reaction_enthalpy_ev": -1.296}
{"reaction": "CC(=O)NCC(C)(C)N + C -> CC(C)N + CCNC(C)=O", "type": "exchange of groups with methane", "reaction_enthalpy_ev": 0.349}